Electron affinities of radicals (calculated, isolated molecules, 298.15 K, machine-learned potential, ±2 kJ/mol):

| radical | anion | electron affinity (kJ/mol) |
| --- | --- | --- |
| C[C](C(=O)O)c1ccc(N)cc1 | C[C-](C(=O)O)c1ccc(N)cc1 | 165.7 |
| C[C](C(=O)O)c1ccc(Cl)cc1 | C[C-](C(=O)O)c1ccc(Cl)cc1 | 187.9 |
| CC(C(=O)O)c1ccc([NH])cc1 | CC(C(=O)O)c1ccc([NH-])cc1 | 194.7 |
| C[C](C(=O)O)c1ccc(F)cc1 | C[C-](C(=O)O)c1ccc(F)cc1 | 199.8 |
| CC(C([O])=O)c1ccc(N)cc1 | CC(C(=O)[O-])c1ccc(N)cc1 | 334.8 |
| CC(C([O])=O)c1ccc(F)cc1 | CC(C(=O)[O-])c1ccc(F)cc1 | 355.2 |
| CC(C([O])=O)c1ccc(Cl)cc1 | CC(C(=O)[O-])c1ccc(Cl)cc1 | 360.2 |